Calculated enthalpies of homolysis (gas phase, 298.15 K, ±2 kJ/mol)

C#Cc1ccc(Cc2ccccc2)nc1:

| bond | radicals formed | enthalpy of homolysis (kJ/mol) |
| --- | --- | --- |
| C-C | [C]#C + [c]1ccc(Cc2ccccc2)nc1 | 587 |
| C-C | C#Cc1cc[c]nc1 + [CH2]c1ccccc1 | 368 |
| C-C | C#Cc1ccc([CH2])nc1 + [c]1ccccc1 | 380 |
| C-H | [C]#Cc1ccc(Cc2ccccc2)nc1 + [H] | 546 |
| C-H | C#Cc1[c]cc(Cc2ccccc2)nc1 + [H] | 474 |
| C-H | C#Cc1c[c]c(Cc2ccccc2)nc1 + [H] | 473 |
| C-H | C#Cc1ccc([CH]c2ccccc2)nc1 + [H] | 339 |
| C-H | C#Cc1ccc(Cc2[c]cccc2)nc1 + [H] | 470 |
| C-H | C#Cc1ccc(Cc2c[c]ccc2)nc1 + [H] | 471 |
| C-H | C#Cc1ccc(Cc2cc[c]cc2)nc1 + [H] | 472 |
| C-H | C#Cc1[c]nc(Cc2ccccc2)cc1 + [H] | 452 |

C#Cc1ccc(Cl)cn1:

| bond | radicals formed | enthalpy of homolysis (kJ/mol) |
| --- | --- | --- |
| C-C | [C]#C + Clc1cc[c]nc1 | 560 |
| C-Cl | C#Cc1cc[c]cn1 + [Cl] | 405 |
| C-H | [C]#Cc1ccc(Cl)cn1 + [H] | 555 |
| C-H | C#Cc1[c]cc(Cl)cn1 + [H] | 476 |
| C-H | C#Cc1c[c]c(Cl)cn1 + [H] | 478 |
| C-H | C#Cc1ccc(Cl)[c]n1 + [H] | 454 |

C#Cc1ccc(Cl)nc1:

| bond | radicals formed | enthalpy of homolysis (kJ/mol) |
| --- | --- | --- |
| C-C | [C]#C + Clc1cc[c]cn1 | 588 |
| C-Cl | C#Cc1cc[c]nc1 + [Cl] | 389 |
| C-H | [C]#Cc1ccc(Cl)nc1 + [H] | 551 |
| C-H | C#Cc1[c]cc(Cl)nc1 + [H] | 477 |
| C-H | C#Cc1c[c]c(Cl)nc1 + [H] | 479 |
| C-H | C#Cc1[c]nc(Cl)cc1 + [H] | 457 |

C#Cc1ccc(F)nc1:

| bond | radicals formed | enthalpy of homolysis (kJ/mol) |
| --- | --- | --- |
| C-C | [C]#C + Fc1cc[c]cn1 | 590 |
| C-F | C#Cc1cc[c]nc1 + [F] | 529 |
| C-H | [C]#Cc1ccc(F)nc1 + [H] | 551 |
| C-H | C#Cc1[c]cc(F)nc1 + [H] | 478 |
| C-H | C#Cc1c[c]c(F)nc1 + [H] | 482 |
| C-H | C#Cc1[c]nc(F)cc1 + [H] | 459 |

C#Cc1ccc(N(C)C)cn1:

| bond | radicals formed | enthalpy of homolysis (kJ/mol) |
| --- | --- | --- |
| C-C | [C]#C + CN(C)c1cc[c]nc1 | 564 |
| C-N | C#Cc1cc[c]cn1 + C[N]C | 401 |
| C-N | C#Cc1ccc([N]C)cn1 + [CH3] | 291 |
| C-H | [C]#Cc1ccc(N(C)C)cn1 + [H] | 537 |
| C-H | C#Cc1[c]cc(N(C)C)cn1 + [H] | 473 |
| C-H | C#Cc1c[c]c(N(C)C)cn1 + [H] | 465 |
| C-H | C#Cc1ccc(N([CH2])C)cn1 + [H] | 379 |
| C-H | C#Cc1ccc(N(C)C)[c]n1 + [H] | 436 |

C#Cc1ccc(NC(C)=O)nc1:

| bond | radicals formed | enthalpy of homolysis (kJ/mol) |
| --- | --- | --- |
| C-C | [C]#C + CC(=O)Nc1cc[c]cn1 | 591 |
| C-N | C#Cc1cc[c]nc1 + CC([NH])=O | 467 |
| C-N | C#Cc1ccc([NH])nc1 + C[C]=O | 360 |
| C-C | C#Cc1ccc(N[C]=O)nc1 + [CH3] | 372 |
| C-H | [C]#Cc1ccc(NC(C)=O)nc1 + [H] | 543 |
| C-H | C#Cc1[c]cc(NC(C)=O)nc1 + [H] | 476 |
| C-H | C#Cc1c[c]c(NC(C)=O)nc1 + [H] | 478 |
| N-H | C#Cc1ccc([N]C(C)=O)nc1 + [H] | 433 |
| C-H | C#Cc1ccc(NC([CH2])=O)nc1 + [H] | 410 |
| C-H | C#Cc1[c]nc(NC(C)=O)cc1 + [H] | 456 |

C#Cc1ccc(O)nc1:

| bond | radicals formed | enthalpy of homolysis (kJ/mol) |
| --- | --- | --- |
| C-C | [C]#C + Oc1cc[c]cn1 | 592 |
| C-O | C#Cc1cc[c]nc1 + [OH] | 484 |
| C-H | [C]#Cc1ccc(O)nc1 + [H] | 544 |
| C-H | C#Cc1[c]cc(O)nc1 + [H] | 476 |
| C-H | C#Cc1c[c]c(O)nc1 + [H] | 481 |
| O-H | C#Cc1ccc([O])nc1 + [H] | 397 |
| C-H | C#Cc1[c]nc(O)cc1 + [H] | 458 |

C#Cc1ccc(OC(C)=O)cn1:

| bond | radicals formed | enthalpy of homolysis (kJ/mol) |
| --- | --- | --- |
| C-C | [C]#C + CC(=O)Oc1cc[c]nc1 | 558 |
| C-O | C#Cc1cc[c]cn1 + CC([O])=O | 417 |
| C-O | C#Cc1ccc([O])cn1 + C[C]=O | 312 |
| C-C | C#Cc1ccc(O[C]=O)cn1 + [CH3] | 393 |
| C-H | [C]#Cc1ccc(OC(C)=O)cn1 + [H] | 552 |
| C-H | C#Cc1[c]cc(OC(C)=O)cn1 + [H] | 476 |
| C-H | C#Cc1c[c]c(OC(C)=O)cn1 + [H] | 479 |
| C-H | C#Cc1ccc(OC([CH2])=O)cn1 + [H] | 412 |
| C-H | C#Cc1ccc(OC(C)=O)[c]n1 + [H] | 451 |